Enthalpies of isomers, computed (isolated molecules, 298.15 K)

C7H10O2 (±0.19 kcal/mol)

| isomer | enthalpy above the lowest of these (kcal/mol) |
| --- | --- |
| CCC(=O)/C=C\C(C)=O | 3.8 |
| CCC(=O)/C=C/C(C)=O | 0.0 |

C12H15NO2 (±0.7 kcal/mol)

| isomer | enthalpy above the lowest of these (kcal/mol) |
| --- | --- |
| COCNC(=O)c1cccc(C2CC2)c1 | 33.5 |
| O=C(NCCO)c1cccc(C2CC2)c1 | 25.5 |
| CC(C)c1cccc(C(=O)NCC=O)c1 | 6.8 |
| CC(C)CNC(=O)c1cccc(C=O)c1 | 4.3 |
| CCc1cccc(C(=O)NCC(C)=O)c1 | 0.0 |

C3H8NO2P (±0.3 kcal/mol)

| isomer | enthalpy above the lowest of these (kcal/mol) |
| --- | --- |
| COC(=O)[P@@H]CN | 41.7 |
| NC(=O)C[P@@H]CO | 27.9 |
| CP(C)NC(=O)O | 0.0 |